Calculated bonds broken and formed (isolated molecules, 298.15 K, bond dissociation enthalpies in kcal/mol, ±0.6 kcal/mol):

C=CC(COC)OC(=O)CCC + ClCl -> COCCl + C=CC(Cl)OC(=O)CCC; broken C-C in C=CC(COC)OC(=O)CCC 70.4, Cl-Cl in ClCl 57.8; formed C-Cl in COCCl 83.4, C-Cl in C=CC(Cl)OC(=O)CCC 67.9; ΔH 128.2 - 151.3 = -23.1 kcal/mol